# Conformers (calculated, gas phase, atoms numbered as in the SMILES, hydrogens last, ±0.4 kJ/mol)

## O=C(O[C@@H]1CC[C@@H]2C[C@H]2NC1)C1CCCCC1

conformer	shape	energy above the lowest (kJ/mol)
1	O1-C2-O3-C4 4°; C2-O3-C4-C5 -154°; O1-C2-C12-C13 27°; C2 on C12 equatorial	0.0
2	O1-C2-O3-C4 0°; C2-O3-C4-C5 -153°; O1-C2-C12-C13 103°; C2 on C12 equatorial	2.0
3	O1-C2-O3-C4 -2°; C2-O3-C4-C5 -79°; O1-C2-C12-C13 -117°; C2 on C12 equatorial	3.8
4	O1-C2-O3-C4 0°; C2-O3-C4-C5 -82°; O1-C2-C12-C13 46°; C2 on C12 equatorial	7.1

## O=C(O[C@@H]1CC[C@H]2C[C@@H]2NC1)C1CCCCC1

conformer	shape	energy above the lowest (kJ/mol)
1	O1-C2-O3-C4 -1°; C2-O3-C4-C5 -83°; O1-C2-C12-C13 -5°; C2 on C12 axial	0.0
2	O1-C2-O3-C4 4°; C2-O3-C4-C5 -152°; O1-C2-C12-C13 -96°; C2 on C12 equatorial	1.1
3	O1-C2-O3-C4 1°; C2-O3-C4-C5 -149°; O1-C2-C12-C13 13°; C2 on C12 equatorial	9.5
4	O1-C2-O3-C4 0°; C2-O3-C4-C5 -78°; O1-C2-C12-C13 -108°; C2 on C12 equatorial	9.9
5	O1-C2-O3-C4 2°; C2-O3-C4-C5 69°; O1-C2-C12-C13 -4°; C2 on C12 axial	10.6

## O=C(O[C@@H]1CC[C@H]2C[C@H]2NC1)C1CCCCC1

conformer	shape	energy above the lowest (kJ/mol)
1	O1-C2-O3-C4 -2°; C2-O3-C4-C5 -82°; O1-C2-C12-C13 -18°; C2 on C12 equatorial	0.0
2	O1-C2-O3-C4 0°; C2-O3-C4-C5 -83°; O1-C2-C12-C13 -80°; C2 on C12 equatorial	0.7
3	O1-C2-O3-C4 1°; C2-O3-C4-C5 -151°; O1-C2-C12-C13 106°; C2 on C12 equatorial	2.6
4	O1-C2-O3-C4 -2°; C2-O3-C4-C5 -82°; O1-C2-C12-C13 71°; C2 on C12 equatorial	9.9
5	O1-C2-O3-C4 1°; C2-O3-C4-C5 -159°; O1-C2-C12-C13 -18°; C2 on C12 equatorial	13.4

## CC(=O)C(C)(C)CC=O

conformer	shape	energy above the lowest (kJ/mol)
1	C1-C2-C4-C5 -17°; C2-C4-C7-C8 59°; C4-C7-C8-O9 -5°	0.0
2	C1-C2-C4-C5 -45°; C2-C4-C7-C8 62°; C4-C7-C8-O9 92°	7.3
3	C1-C2-C4-C5 -45°; C2-C4-C7-C8 -178°; C4-C7-C8-O9 1°	7.4
4	C1-C2-C4-C5 57°; C2-C4-C7-C8 69°; C4-C7-C8-O9 100°	8.6
5	C1-C2-C4-C5 52°; C2-C4-C7-C8 -50°; C4-C7-C8-O9 122°	13.0